Computed enthalpies of homolysis (gas phase, 298.15 K, ±2 kJ/mol)

CC(C)c1cc(C(=O)O)nc(CO)n1

| bond | radicals formed | enthalpy of homolysis (kJ/mol) |
| --- | --- | --- |
| C-C | [CH3] + C[CH]c1cc(C(=O)O)nc(CO)n1 | 321.5 |
| C-C | C[CH]C + O=C(O)c1c[c]nc(CO)n1 | 420.4 |
| C-C | CC(C)c1c[c]nc(CO)n1 + O=[C]O | 417.0 |
| C-O | CC(C)c1cc([C]=O)nc(CO)n1 + [OH] | 470.2 |
| C-C | CC(C)c1cc(C(=O)O)n[c]n1 + [CH2]O | 417.6 |
| C-O | [CH2]c1nc(C(=O)O)cc(C(C)C)n1 + [OH] | 354.8 |
| C-H | [CH2]C(C)c1cc(C(=O)O)nc(CO)n1 + [H] | 427.5 |
| C-H | C[C](C)c1cc(C(=O)O)nc(CO)n1 + [H] | 355.1 |
| C-H | CC(C)c1[c]c(C(=O)O)nc(CO)n1 + [H] | 488.3 |
| O-H | CC(C)c1cc(C([O])=O)nc(CO)n1 + [H] | 470.9 |
| C-H | CC(C)c1cc(C(=O)O)nc([CH]O)n1 + [H] | 331.0 |
| O-H | CC(C)c1cc(C(=O)O)nc(C[O])n1 + [H] | 451.5 |

CCc1cccc(C#N)n1

| bond | radicals formed | enthalpy of homolysis (kJ/mol) |
| --- | --- | --- |
| C-C | [CH3] + [CH2]c1cccc(C#N)n1 | 332.8 |
| C-C | [CH2]C + N#Cc1ccc[c]n1 | 420.2 |
| C-C | CCc1ccc[c]n1 + [C]#N | 527.7 |
| C-H | [CH2]Cc1cccc(C#N)n1 + [H] | 428.1 |
| C-H | C[CH]c1cccc(C#N)n1 + [H] | 366.7 |
| C-H | CCc1[c]ccc(C#N)n1 + [H] | 474.3 |
| C-H | CCc1c[c]cc(C#N)n1 + [H] | 471.5 |
| C-H | CCc1cc[c]c(C#N)n1 + [H] | 480.7 |

CC#CCN(C=O)CCF

| bond | radicals formed | enthalpy of homolysis (kJ/mol) |
| --- | --- | --- |
| C-C | [CH3] + [C]#CCN(C=O)CCF | 528.3 |
| C-C | [C]#CC + [CH2]N(C=O)CCF | 486.5 |
| C-N | [CH2]C#CC + O=C[N]CCF | 342.0 |
| C-N | CC#CC[N]CCF + [CH]=O | 397.4 |
| C-N | CC#CC[N]C=O + [CH2]CF | 400.2 |
| C-C | [CH2]N(C=O)CC#CC + [CH2]F | 360.5 |
| C-F | [CH2]CN(C=O)CC#CC + [F] | 475.0 |
| C-H | [CH2]C#CCN(C=O)CCF + [H] | 382.3 |
| C-H | CC#C[CH]N(C=O)CCF + [H] | 344.9 |
| C-H | CC#CCN([C]=O)CCF + [H] | 396.7 |
| C-H | CC#CCN([CH]CF)C=O + [H] | 392.0 |
| C-H | CC#CCN(C=O)C[CH]F + [H] | 421.6 |

COC(=O)c1coc(C(=O)O)n1

| bond | radicals formed | enthalpy of homolysis (kJ/mol) |
| --- | --- | --- |
| C-O | [CH3] + [O]C(=O)c1coc(C(=O)O)n1 | 377.8 |
| C-O | C[O] + O=[C]c1coc(C(=O)O)n1 | 425.1 |
| C-C | CO[C]=O + O=C(O)c1n[c]co1 | 469.6 |
| C-C | COC(=O)c1co[c]n1 + O=[C]O | 453.4 |
| C-O | COC(=O)c1coc([C]=O)n1 + [OH] | 461.0 |
| C-H | [CH2]OC(=O)c1coc(C(=O)O)n1 + [H] | 418.2 |
| C-H | COC(=O)c1[c]oc(C(=O)O)n1 + [H] | 515.3 |
| O-H | COC(=O)c1coc(C([O])=O)n1 + [H] | 469.7 |

COC(=O)CC(=N)OCCCO

| bond | radicals formed | enthalpy of homolysis (kJ/mol) |
| --- | --- | --- |
| C-O | [CH3] + N=C(CC([O])=O)OCCCO | 371.1 |
| C-O | C[O] + N=C(C[C]=O)OCCCO | 422.3 |
| C-C | CO[C]=O + [CH2]C(=N)OCCCO | 357.7 |
| C-C | [CH2]C(=O)OC + N=[C]OCCCO | 372.5 |
| C-O | COC(=O)C[C]=N + [O]CCCO | 424.6 |
| C-O | COC(=O)CC(=N)[O] + [CH2]CCO | 350.9 |
| C-C | [CH2]OC(=N)CC(=O)OC + [CH2]CO | 384.8 |
| C-C | [CH2]COC(=N)CC(=O)OC + [CH2]O | 375.0 |
| C-O | [CH2]CCOC(=N)CC(=O)OC + [OH] | 404.8 |
| C-H | [CH2]OC(=O)CC(=N)OCCCO + [H] | 417.5 |
| C-H | COC(=O)[CH]C(=N)OCCCO + [H] | 385.1 |
| N-H | COC(=O)CC(=[N])OCCCO + [H] | 419.4 |
| C-H | COC(=O)CC(=N)O[CH]CCO + [H] | 412.6 |
| C-H | COC(=O)CC(=N)OC[CH]CO + [H] | 415.2 |
| C-H | COC(=O)CC(=N)OCC[CH]O + [H] | 390.4 |
| O-H | COC(=O)CC(=N)OCCC[O] + [H] | 447.9 |

OCc1ccc(S)[nH]1

| bond | radicals formed | enthalpy of homolysis (kJ/mol) |
| --- | --- | --- |
| C-O | [OH] + [CH2]c1ccc(S)[nH]1 | 333.1 |
| C-C | [CH2]O + Sc1cc[c][nH]1 | 450.1 |
| C-S | OCc1cc[c][nH]1 + [SH] | 399.1 |
| O-H | [O]Cc1ccc(S)[nH]1 + [H] | 441.8 |
| C-H | O[CH]c1ccc(S)[nH]1 + [H] | 349.3 |
| C-H | OCc1[c]cc(S)[nH]1 + [H] | 498.7 |
| C-H | OCc1c[c]c(S)[nH]1 + [H] | 501.9 |
| S-H | OCc1ccc([S])[nH]1 + [H] | 297.8 |
| N-H | OCC1=CC=C(S)[N]1 + [H] | 362.1 |

CC(=O)C1CCC(C(C)=O)CC1

| bond | radicals formed | enthalpy of homolysis (kJ/mol) |
| --- | --- | --- |
| C-C | [CH3] + CC(=O)C1CCC([C]=O)CC1 | 352.3 |
| C-C | C[C]=O + CC(=O)C1CC[CH]CC1 | 345.6 |
| C-H | [CH2]C(=O)C1CCC(C(C)=O)CC1 + [H] | 405.6 |
| C-H | CC(=O)[C]1CCC(C(C)=O)CC1 + [H] | 373.6 |
| C-H | CC(=O)C1[CH]CC(C(C)=O)CC1 + [H] | 415.9 |